**Bond dissociation enthalpy by substituent, calculated (isolated molecules, 298.15 K, ±0.03 eV)**

substituent: molecule, product, bond dissociation enthalpy (eV)
methyl: CC(=O)CC(=O)Nc1cccc(C)c1, CC(=O)[CH]C(=O)Nc1cccc(C)c1 + [H], 3.915
acetamido: CC(=O)CC(=O)Nc1cccc(NC(C)=O)c1, CC(=O)[CH]C(=O)Nc1cccc(NC(C)=O)c1 + [H], 3.917
hydroxy: CC(=O)CC(=O)Nc1cccc(O)c1, CC(=O)[CH]C(=O)Nc1cccc(O)c1 + [H], 3.918
fluoro: CC(=O)CC(=O)Nc1cccc(F)c1, CC(=O)[CH]C(=O)Nc1cccc(F)c1 + [H], 3.923
carboxy: CC(=O)CC(=O)Nc1cccc(C(=O)O)c1, CC(=O)[CH]C(=O)Nc1cccc(C(=O)O)c1 + [H], 3.926